# Reaction thermochemistry, calculated (isolated molecules, 298.15 K, ±3 kJ/mol)

reaction: heat of reaction (kJ/mol); Gibbs energy of reaction (kJ/mol)
C#CC1CC(S)C(=O)O1 + methane (C) = acetylene (C#C) + CC1CC(S)C(=O)O1: 4.8; 5.3
C#CC1CC(S)C(=O)O1 + hydrogen ([H][H]) = C=CC1CC(S)C(=O)O1: -185.0; -148.0
C#CC1CC(S)C(=O)O1 + chlorine (ClCl) = C#CC1(Cl)CC(S)C(=O)O1 + hydrogen chloride (Cl): -117.1; -115.2
C#CC1CC(S)C(=O)O1 + chlorine (ClCl) = C#CC1CC(S)(Cl)C(=O)O1 + hydrogen chloride (Cl): -111.2; -107.9